**Computed bond strengths (gas phase, 298.15 K, ±2 kJ/mol)**

CC(=O)CNS(=O)(=O)c1cccc(C=O)c1

bond	radicals formed	bond dissociation enthalpy (kJ/mol)
C-H	CC(=O)CNS(=O)(=O)c1[c]ccc(C=O)c1 + [H] (hydrogen atom)	480
C-H	CC(=O)CNS(=O)(=O)c1[c]c(C=O)ccc1 + [H] (hydrogen atom)	479
C-H	CC(=O)CNS(=O)(=O)c1cc[c]c(C=O)c1 + [H] (hydrogen atom)	478
C-H	CC(=O)CNS(=O)(=O)c1c[c]cc(C=O)c1 + [H] (hydrogen atom)	473
N-H	CC(=O)C[N]S(=O)(=O)c1cccc(C=O)c1 + [H] (hydrogen atom)	439
C-C	CC(=O)CNS(=O)(=O)c1c[c]ccc1 + [CH]=O (formyl radical)	412
C-H	[CH2]C(=O)CNS(=O)(=O)c1cccc(C=O)c1 + [H] (hydrogen atom)	404
C-H	CC(=O)CNS(=O)(=O)c1cccc([C]=O)c1 + [H] (hydrogen atom)	380
C-N	[CH2]C(C)=O + [NH]S(=O)(=O)c1cccc(C=O)c1	368
C-C	[CH3] (methyl radical) + O=[C]CNS(=O)(=O)c1cccc(C=O)c1	365
C-S	CC(=O)CN[S](=O)=O + O=Cc1c[c]ccc1	356
C-H	CC(=O)[CH]NS(=O)(=O)c1cccc(C=O)c1 + [H] (hydrogen atom)	349
C-C	C[C]=O (acetyl radical) + [CH2]NS(=O)(=O)c1cccc(C=O)c1	335
N-S	CC(=O)C[NH] + O=Cc1cccc([S](=O)=O)c1	316

COCc1cccc(C)c1

bond	radicals formed	bond dissociation enthalpy (kJ/mol)
C-H	COCc1[c]ccc(C)c1 + [H] (hydrogen atom)	473
C-H	COCc1cc[c]c(C)c1 + [H] (hydrogen atom)	472
C-H	COCc1[c]c(C)ccc1 + [H] (hydrogen atom)	471
C-H	COCc1c[c]cc(C)c1 + [H] (hydrogen atom)	470
C-C	COCc1c[c]ccc1 + [CH3] (methyl radical)	431
C-C	[CH2]OC + Cc1c[c]ccc1	413
C-H	[CH2]OCc1cccc(C)c1 + [H] (hydrogen atom)	404
C-H	[CH2]c1cccc(COC)c1 + [H] (hydrogen atom)	374
C-O	[CH3] (methyl radical) + Cc1cccc(C[O])c1	350
C-H	CO[CH]c1cccc(C)c1 + [H] (hydrogen atom)	349
C-O	C[O] (methoxy radical) + [CH2]c1cccc(C)c1	305

FC1CC1c1ccncc1

bond	radicals formed	bond dissociation enthalpy (kJ/mol)
C-F	[F] (fluorine atom) + [CH]1CC1c1ccncc1	492
C-H	FC1CC1c1[c]cncc1 + [H] (hydrogen atom)	475
C-C	FC1[CH]C1 + [c]1ccncc1	464
C-H	FC1[CH]C1c1ccncc1 + [H] (hydrogen atom)	451
C-H	F[C]1CC1c1ccncc1 + [H] (hydrogen atom)	446
C-H	FC1CC1c1c[c]ncc1 + [H] (hydrogen atom)	445
C-H	FC1C[C]1c1ccncc1 + [H] (hydrogen atom)	411

NN1CCC(Cc2ccccc2)CC1=O

bond	radicals formed	bond dissociation enthalpy (kJ/mol)
C-H	NN1CCC(Cc2cc[c]cc2)CC1=O + [H] (hydrogen atom)	473
C-H	NN1CCC(Cc2c[c]ccc2)CC1=O + [H] (hydrogen atom)	471
C-H	NN1CCC(Cc2[c]cccc2)CC1=O + [H] (hydrogen atom)	470
C-C	[CH2]C1CCN(N)C(=O)C1 + [c]1ccccc1 (phenyl radical)	434
C-H	NN1C[CH]C(Cc2ccccc2)CC1=O + [H] (hydrogen atom)	419
C-H	NN1CC[C](Cc2ccccc2)CC1=O + [H] (hydrogen atom)	408
C-H	NN1CCC(Cc2ccccc2)[CH]C1=O + [H] (hydrogen atom)	395
C-H	NN1[CH]CC(Cc2ccccc2)CC1=O + [H] (hydrogen atom)	383
C-H	NN1CCC([CH]c2ccccc2)CC1=O + [H] (hydrogen atom)	372
N-H	[NH]N1CCC(Cc2ccccc2)CC1=O + [H] (hydrogen atom)	347
C-C	NN1CC[CH]CC1=O + [CH2]c1ccccc1 (benzyl radical)	325
N-N	[NH2] (amino radical) + O=C1CC(Cc2ccccc2)CC[N]1	316

c1ccc(C2CCCC(c3ccccc3)N2)cc1

bond	radicals formed	bond dissociation enthalpy (kJ/mol)
C-H	[c]1ccc(C2CCCC(c3ccccc3)N2)cc1 + [H] (hydrogen atom)	472
C-H	[c]1ccccc1C1CCCC(c2ccccc2)N1 + [H] (hydrogen atom)	471
C-H	[c]1cccc(C2CCCC(c3ccccc3)N2)c1 + [H] (hydrogen atom)	470
C-H	[CH]1CCC(c2ccccc2)NC1c1ccccc1 + [H] (hydrogen atom)	422
C-H	[CH]1CC(c2ccccc2)NC(c2ccccc2)C1 + [H] (hydrogen atom)	414
C-C	[c]1ccccc1 (phenyl radical) + [CH]1CCCC(c2ccccc2)N1	405
N-H	c1ccc(C2CCCC(c3ccccc3)[N]2)cc1 + [H] (hydrogen atom)	402
C-H	c1ccc([C]2CCCC(c3ccccc3)N2)cc1 + [H] (hydrogen atom)	346

CC(=NO)Oc1ccccc1

bond	radicals formed	bond dissociation enthalpy (kJ/mol)
C-H	CC(=NO)Oc1[c]cccc1 + [H] (hydrogen atom)	480
C-H	CC(=NO)Oc1cc[c]cc1 + [H] (hydrogen atom)	474
C-H	CC(=NO)Oc1c[c]ccc1 + [H] (hydrogen atom)	472
C-C	[CH3] (methyl radical) + ON=[C]Oc1ccccc1	423
C-H	[CH2]C(=NO)Oc1ccccc1 + [H] (hydrogen atom)	382
O-H	CC(=N[O])Oc1ccccc1 + [H] (hydrogen atom)	364
C-O	C[C]=NO + [O]c1ccccc1 (phenoxy radical)	314
C-O	CC([O])=NO + [c]1ccccc1 (phenyl radical)	292
N-O	CC(=[N])Oc1ccccc1 + [OH] (hydroxyl radical)	260